Calculated isomers of C10H8O2S (gas phase, 298.15 K, ±0.6 kcal/mol)

isomer                         enthalpy above the lowest of these (kcal/mol)
CC(=O)c1ccc2cc(S)oc2c1         0.0
CSc1cc(=O)c2ccccc2o1           1.4
O=C(Cc1cccs1)c1ccco1           16.5
C#Cc1cccc(C(=O)O)c1SC          24.6
C#CCC(=O)/C=C(\O)c1cccs1       39.8
C#CCC(=O)CC(=O)c1cccs1         42.5
C#CCC(=O)C(=O)Cc1cccs1         49.9
C#C[C@@H](O)/C=C/C(=O)c1cccs1  59.3